# Electron affinities of radicals (calculated, isolated molecules, 298.15 K, machine-learned potential, ±0.6 kcal/mol)

{"radical": "[CH2]C(=O)Oc1cc(F)c(C(=O)O)o1", "anion": "[CH2-]C(=O)Oc1cc(F)c(C(=O)O)o1", "electron_affinity_kcal_per_mol": 67.0}
{"radical": "CC(=O)Oc1cc(F)c(C([O])=O)o1", "anion": "CC(=O)Oc1cc(F)c(C(=O)[O-])o1", "electron_affinity_kcal_per_mol": 89.8}
{"radical": "[CH2]C(=O)Oc1cc(F)oc1C", "anion": "[CH2-]C(=O)Oc1cc(F)oc1C", "electron_affinity_kcal_per_mol": 51.5}
{"radical": "[CH2]C(=O)Oc1cc(N)c(O)o1", "anion": "[CH2-]C(=O)Oc1cc(N)c(O)o1", "electron_affinity_kcal_per_mol": 50.8}
{"radical": "CC(=O)Oc1cc([NH])c(O)o1", "anion": "CC(=O)Oc1cc([NH-])c(O)o1", "electron_affinity_kcal_per_mol": 27.9}
{"radical": "CC(=O)Oc1cc(N)c([O])o1", "anion": "CC(=O)Oc1cc(N)c([O-])o1", "electron_affinity_kcal_per_mol": 35.8}
{"radical": "[CH2]C(=O)Oc1cc(S)oc1Cl", "anion": "[CH2-]C(=O)Oc1cc(S)oc1Cl", "electron_affinity_kcal_per_mol": 55.7}
{"radical": "CC(=O)Oc1cc([S])oc1Cl", "anion": "CC(=O)Oc1cc([S-])oc1Cl", "electron_affinity_kcal_per_mol": 59.2}
{"radical": "[CH2]C(=O)Oc1cc([N+](=O)[O-])c(S)o1", "anion": "[CH2-]C(=O)Oc1cc([N+](=O)[O-])c(S)o1", "electron_affinity_kcal_per_mol": 64.6}
{"radical": "CC(=O)Oc1cc([N+](=O)[O-])c([S])o1", "anion": "CC(=O)Oc1cc([N+](=O)[O-])c([S-])o1", "electron_affinity_kcal_per_mol": 74.1}
{"radical": "[CH2]C(=O)Oc1cc([N+](=O)[O-])oc1CN", "anion": "[CH2-]C(=O)Oc1cc([N+](=O)[O-])oc1CN", "electron_affinity_kcal_per_mol": 64.7}
{"radical": "CC(=O)Oc1cc([N+](=O)[O-])oc1C[NH]", "anion": "CC(=O)Oc1cc([N+](=O)[O-])oc1C[NH-]", "electron_affinity_kcal_per_mol": 42.6}
{"radical": "[CH2]C(=O)Oc1coc(Cc2ccccc2)c1", "anion": "[CH2-]C(=O)Oc1coc(Cc2ccccc2)c1", "electron_affinity_kcal_per_mol": 48.7}
{"radical": "[CH2]C(=O)Oc1oc(C(F)(F)F)cc1CN", "anion": "[CH2-]C(=O)Oc1oc(C(F)(F)F)cc1CN", "electron_affinity_kcal_per_mol": 64.2}
{"radical": "CC(=O)Oc1oc(C(F)(F)F)cc1C[NH]", "anion": "CC(=O)Oc1oc(C(F)(F)F)cc1C[NH-]", "electron_affinity_kcal_per_mol": 30.2}